Acidities of ONC(=S)NC1CO1, computed (isolated molecules, 298.15 K, ±0.5 kcal/mol):

| ion formed | atom | deprotonation enthalpy (kcal/mol) |
| --- | --- | --- |
| O[N-]C(=S)NC1CO1 | N | 329.2 |
| ONC(=S)[N-]C1CO1 | N | 332.9 |
| [O-]NC(=S)NC1CO1 | O | 333.8 |